Conformers (computed, isolated molecules, atoms numbered as in the SMILES, hydrogens last, ±0.4 kJ/mol)

**O=C(O)C/C=C/OCc1ccccc1**

{"conformer": "1", "shape": "O1-C2-O3-H15 -1°; O1-C2-C4-C5 -13°; C2-C4-C5-C6 -124°; C5-C6-O7-C8 -1°; C6-O7-C8-C9 -180°", "delta_e_kj_per_mol": 0.0}
{"conformer": "2", "shape": "O1-C2-O3-H15 -2°; O1-C2-C4-C5 115°; C2-C4-C5-C6 -112°; C5-C6-O7-C8 1°; C6-O7-C8-C9 -72°", "delta_e_kj_per_mol": 0.3}
{"conformer": "3", "shape": "O1-C2-O3-H15 -1°; O1-C2-C4-C5 -20°; C2-C4-C5-C6 -131°; C5-C6-O7-C8 -1°; C6-O7-C8-C9 -74°", "delta_e_kj_per_mol": 1.1}
{"conformer": "4", "shape": "O1-C2-O3-H15 -1°; O1-C2-C4-C5 70°; C2-C4-C5-C6 117°; C5-C6-O7-C8 3°; C6-O7-C8-C9 -73°", "delta_e_kj_per_mol": 1.6}
{"conformer": "5", "shape": "O1-C2-O3-H15 -1°; O1-C2-C4-C5 116°; C2-C4-C5-C6 -114°; C5-C6-O7-C8 -2°; C6-O7-C8-C9 -177°", "delta_e_kj_per_mol": 1.8}

**O=C(O)C/C=C\OCc1ccccc1**

{"conformer": "1", "shape": "O1-C2-O3-H15 2°; O1-C2-C4-C5 -104°; C2-C4-C5-C6 106°; C5-C6-O7-C8 -154°; C6-O7-C8-C9 67°", "delta_e_kj_per_mol": 0.0}
{"conformer": "2", "shape": "O1-C2-O3-H15 0°; O1-C2-C4-C5 -8°; C2-C4-C5-C6 -150°; C5-C6-O7-C8 167°; C6-O7-C8-C9 -68°", "delta_e_kj_per_mol": 1.7}
{"conformer": "3", "shape": "O1-C2-O3-H15 -1°; O1-C2-C4-C5 -14°; C2-C4-C5-C6 -146°; C5-C6-O7-C8 158°; C6-O7-C8-C9 -69°", "delta_e_kj_per_mol": 2.1}
{"conformer": "4", "shape": "O1-C2-O3-H15 0°; O1-C2-C4-C5 -8°; C2-C4-C5-C6 -148°; C5-C6-O7-C8 171°; C6-O7-C8-C9 67°", "delta_e_kj_per_mol": 2.3}
{"conformer": "5", "shape": "O1-C2-O3-H15 179°; O1-C2-C4-C5 -116°; C2-C4-C5-C6 -79°; C5-C6-O7-C8 -173°; C6-O7-C8-C9 -174°", "delta_e_kj_per_mol": 6.3}

**O=C(O)C/C=C/OCc1ccco1**

{"conformer": "1", "shape": "O1-C2-O3-H14 -1°; O1-C2-C4-C5 -15°; C2-C4-C5-C6 -128°; C5-C6-O7-C8 -3°; C6-O7-C8-C9 -69°", "delta_e_kj_per_mol": 0.0}
{"conformer": "2", "shape": "O1-C2-O3-H14 0°; O1-C2-C4-C5 8°; C2-C4-C5-C6 125°; C5-C6-O7-C8 1°; C6-O7-C8-C9 178°", "delta_e_kj_per_mol": 0.0}
{"conformer": "3", "shape": "O1-C2-O3-H14 -2°; O1-C2-C4-C5 116°; C2-C4-C5-C6 -112°; C5-C6-O7-C8 -1°; C6-O7-C8-C9 -68°", "delta_e_kj_per_mol": 0.8}

**O=C(O)CCO/C=C/C1CCC1**

{"conformer": "1", "shape": "O1-C2-O3-H13 0°; O1-C2-C4-C5 33°; C2-C4-C5-O6 70°; C4-C5-O6-C7 -179°; C5-O6-C7-C8 0°", "delta_e_kj_per_mol": 0.0}
{"conformer": "2", "shape": "O1-C2-O3-H13 -1°; O1-C2-C4-C5 134°; C2-C4-C5-O6 -61°; C4-C5-O6-C7 178°; C5-O6-C7-C8 0°", "delta_e_kj_per_mol": 2.0}
{"conformer": "3", "shape": "O1-C2-O3-H13 0°; O1-C2-C4-C5 1°; C2-C4-C5-O6 179°; C4-C5-O6-C7 -179°; C5-O6-C7-C8 -1°", "delta_e_kj_per_mol": 4.5}
{"conformer": "4", "shape": "O1-C2-O3-H13 0°; O1-C2-C4-C5 0°; C2-C4-C5-O6 179°; C4-C5-O6-C7 -79°; C5-O6-C7-C8 -2°", "delta_e_kj_per_mol": 4.5}
{"conformer": "5", "shape": "O1-C2-O3-H13 0°; O1-C2-C4-C5 -111°; C2-C4-C5-O6 -175°; C4-C5-O6-C7 79°; C5-O6-C7-C8 2°", "delta_e_kj_per_mol": 11.3}